Calculated reaction thermochemistry (gas phase, 298.15 K, from a machine-learned potential, ±2 kJ/mol):

reaction: type, reaction enthalpy (kJ/mol)
O=CC1NCCS1 + ClCl (chlorine) -> O=CC1NC(Cl)CS1 + Cl (hydrogen chloride): chlorination of a saturated carbon, -130.8
O=CC1NCCS1 + O (water) -> OC(O)C1NCCS1: hydration of the carbonyl group, -42.8
O=CC1NCCS1 + C (methane) -> C=O (formaldehyde) + CC1NCCS1: exchange of groups with methane, 37.6
O=CC1NCCS1 + [H][H] (hydrogen) -> OCC1NCCS1: hydrogenation of the C=O bond, -82.9
SCC1CCCC2NC12 + C (methane) -> CC1CCCC2NC12 + CS (methanethiol): exchange of groups with methane, 17.8
SCC1CCCC2NC12 + ClCl (chlorine) -> SCC1C(Cl)CCC2NC21 + Cl (hydrogen chloride): chlorination of a saturated carbon, -130.9
SCC1CCCC2NC12 + ClCl (chlorine) -> SC(Cl)C1CCCC2NC21 + Cl (hydrogen chloride): chlorination of a saturated carbon, -118.1
C[Si](C)(C)CCCO -> C[Si](C)(C)CCC=O + [H][H] (hydrogen): loss of hydrogen from the alcohol, 67.6
C[Si](C)(C)CCCO + C (methane) -> CCC[Si](C)(C)C + CO (methanol): exchange of groups with methane, 24.8
C[Si](C)(C)CCCO + C (methane) -> CCO (ethanol) + CC[Si](C)(C)C: exchange of groups with methane, 13.4
C[Si](C)(C)CCCO -> C=CC[Si](C)(C)C + O (water): loss of water, 28.3
Sc1ccc(Br)nc1 + ClCl (chlorine) -> Sc1cnc(Br)cc1Cl + Cl (hydrogen chloride): chlorination of the aromatic ring, -119.0
Sc1ccc(Br)nc1 + O[N+](=O)[O-] (nitric acid) -> O=[N+]([O-])c1cc(S)cnc1Br + O (water): nitration of the aromatic ring with nitric acid, -87.7
Sc1ccc(Br)nc1 + ClCl (chlorine) -> Sc1ccc(Br)nc1Cl + Cl (hydrogen chloride): chlorination of the aromatic ring, -126.0
Sc1ccc(Br)nc1 + Cl (hydrogen chloride) -> Sc1ccc(Cl)nc1 + Br (hydrogen bromide): exchange of bromine for chlorine, 2.5
O=C(Cl)c1nnon1 + C (methane) -> Cc1nnon1 + O=CCl: exchange of groups with methane, -16.6
O=C(Cl)c1nnon1 + O (water) -> O=C(O)c1nnon1 + Cl (hydrogen chloride): hydrolysis of the acyl chloride, -46.7
O=C(O)CC1C=N1 + CN (methylamine) -> CNC(=O)CC1C=N1 + O (water): condensation of the acid with methylamine, -35.2
O=C(O)CC1C=N1 + CO (methanol) -> COC(=O)CC1C=N1 + O (water): esterification with methanol, -20.5
O=C(O)CC1C=N1 + C (methane) -> CCC1C=N1 + O=CO (formic acid): exchange of groups with methane, 36.5
O=C(O)CC1C=N1 + [H][H] (hydrogen) -> O=C(O)CC1CN1: hydrogenation of the C=N bond, -151.9
N#CCC=CN + C (methane) -> C#N (hydrogen cyanide) + CCC=CN: exchange of groups with methane, 45.0
N#CCC=CN + C=CC=C (1,3-butadiene) -> N#CCC1CC=CCC1N: Diels-Alder reaction with 1,3-butadiene, -156.6
N#CCC=CN + C (methane) -> C=CN + CCC#N: exchange of groups with methane, 16.8
N#CCC=CN + [H][H] (hydrogen) -> N#CCCCN: hydrogenation of the C=C bond, -103.4
NC(=O)COCCO + ClCl (chlorine) -> NC(=O)COC(Cl)CO + Cl (hydrogen chloride): chlorination of a saturated carbon, -138.7
NC(=O)COCCO + C (methane) -> CC(N)=O (acetamide) + COCCO: exchange of groups with methane, 20.8
NC(=O)COCCO -> NC(=O)COCC=O + [H][H] (hydrogen): loss of hydrogen from the alcohol, 86.2
NC(=O)COCCO + C (methane) -> CCOCC(N)=O + CO (methanol): exchange of groups with methane, 23.8